# Proton affinities, computed (isolated molecules, 298.15 K, from a machine-learned potential, ±2 kJ/mol)

## C=C(C1CC1)S(C)(=O)=O

ion formed: atom | proton affinity (kJ/mol)
- C=C(C1CC1)S(C)(=O)=[OH+]: O | 820.1

## C#CCC=CC=O

- C#CCC=CC=[OH+]: O | 827.9

## CC(=O)Nc1ccc2ccc(CN)cc2n1

- CC(=O)Nc1ccc2ccc(CN)cc2[nH+]1: N | 997.3
- CC(=O)Nc1ccc2ccc(C[NH3+])cc2n1: N | 927.6
- CC(=[OH+])Nc1ccc2ccc(CN)cc2n1: O | 897.8

## CC(C)N1CCC(C(=O)O)SC1

- CC(C)N1CCC(C(=O)O)[SH+]C1: S | 868.2

## FC(F)(F)OC1C=COC1

- FC(F)(F)OC1C=C[OH+]C1: O | 737.7

## COC(=O)CC(=O)OCN(C)C

- COC(=O)CC(=O)OC[NH+](C)C: N | 950.3

## C=CC(OC(C)=N)c1ccc(F)cc1

- C=CC(OC(C)=[NH2+])c1ccc(F)cc1: N | 955.0

## O=CCOC(=O)Cc1ccco1

- O=CCOC(=[OH+])Cc1ccco1: O | 851.4
- O=CC[OH+]C(=O)Cc1ccco1: O | 787.4

## CC(=O)N1CC(N)CC1=O

- CC(=[OH+])N1CC(N)CC1=O: O | 899.5
- CC(=O)N1CC(N)CC1=[OH+]: O | 894.7
- CC(=O)N1CC([NH3+])CC1=O: N | 874.5

## CC(C)OO

- CC(C)[OH+]O: O | 766.9
- CC(C)O[OH2+]: O | 733.1

## C#CC1COC(P(C)(C)=O)C1

- C#CC1COC(P(C)(C)=[OH+])C1: O | 930.5

## COCC(C)OS(=O)(=O)O

- C[OH+]CC(C)OS(=O)(=O)O: O | 830.8